Computed bond lengths and angles (isolated molecules, atoms numbered as in the SMILES, hydrogens last)

**N#C[C@H](C[C@H]1CO1)C(N)=O**

bond: length (Å)
N1#C2: 1.157
C2-C3: 1.463
C3-C4: 1.536
C4-C5: 1.501
C5-C6: 1.462
C6-O7: 1.431
C3-C8: 1.539
C8-N9: 1.349
C8=O10: 1.213
O7-C5: 1.424

angle: value (degrees)
N1-C2-C3: 177.4
C2-C3-C4: 111.7
C2-C3-C8: 112.8
C4-C3-C8: 110.3
C3-C4-C5: 112.2
C4-C5-C6: 121.1
C4-C5-O7: 115.6
C6-C5-O7: 59.4
C5-C6-O7: 59.0
C6-O7-C5: 61.6
C3-C8-N9: 116.8
C3-C8-O10: 119.3
N9-C8-O10: 123.9

**COC(=O)[C@H]1COC(=O)[C@H]1c1ccc(Cl)cc1**

bond: length (Å)
C1-O2: 1.435
O2-C3: 1.339
C3=O4: 1.203
C3-C5: 1.505
C5-C6: 1.523
C6-O7: 1.436
O7-C8: 1.355
C8=O9: 1.194
C8-C10: 1.524
C10-C11: 1.511
C11:C12: 1.395
C12:C13: 1.388
C13:C14: 1.388
C14-Cl15: 1.729
C14:C16: 1.387
C16:C17: 1.389
C10-C5: 1.544
C17:C11: 1.394

angle: value (degrees)
C1-O2-C3: 114.4
O2-C3-O4: 124.1
O2-C3-C5: 110.6
O4-C3-C5: 125.3
C3-C5-C6: 113.1
C3-C5-C10: 113.9
C6-C5-C10: 102.2
C5-C6-O7: 105.3
C6-O7-C8: 110.9
O7-C8-O9: 122.6
O7-C8-C10: 109.9
O9-C8-C10: 127.5
C8-C10-C11: 111.1
C8-C10-C5: 101.6

**Fc1c([C@H](F)CCc2cnc(C(F)(F)F)cn2)n[nH]c1Br**

bond: length (Å)
F1-C2: 1.327
C2:C3: 1.405
C3-C4: 1.493
C4-F5: 1.393
C4-C6: 1.518
C6-C7: 1.527
C7-C8: 1.506
C8:C9: 1.403
C9:N10: 1.324
N10:C11: 1.334
C11-C12: 1.507
C12-F13: 1.332
C12-F14: 1.339
C12-F15: 1.333
C11:C16: 1.384
C16:N17: 1.336
C3:N18: 1.330
N18:N19: 1.342
N19:C20: 1.352
C20-Br21: 1.847
C20:C2: 1.373
N17:C8: 1.331

angle: value (degrees)
F1-C2-C3: 127.9
F1-C2-C20: 125.9
C3-C2-C20: 106.1
C2-C3-C4: 129.6
C2-C3-N18: 110.1
C4-C3-N18: 120.2
C3-C4-F5: 108.2
C3-C4-C6: 114.4
F5-C4-C6: 108.7
C4-C6-C7: 114.6
C6-C7-C8: 114.5
C7-C8-C9: 120.8
C7-C8-N17: 118.5
C9-C8-N17: 120.7

**C[C@H]1CCC[C@H](Oc2cc(NN)cc3ccccc23)CN1**

bond: length (Å)
C1-C2: 1.519
C2-C3: 1.530
C3-C4: 1.528
C4-C5: 1.530
C5-C6: 1.523
C6-O7: 1.429
O7-C8: 1.355
C8:C9: 1.369
C9:C10: 1.423
C10-N11: 1.397
N11-N12: 1.408
C10:C13: 1.371
C13:C14: 1.420
C14:C15: 1.416
C15:C16: 1.373
C16:C17: 1.409
C17:C18: 1.374
C18:C19: 1.412
C6-C20: 1.519
C20-N21: 1.455
N21-C2: 1.465
C19:C8: 1.432
C19:C14: 1.415

angle: value (degrees)
C1-C2-C3: 110.2
C1-C2-N21: 109.8
C3-C2-N21: 111.6
C2-C3-C4: 115.2
C3-C4-C5: 114.9
C4-C5-C6: 112.2
C5-C6-O7: 110.7
C5-C6-C20: 114.4
O7-C6-C20: 104.2
C6-O7-C8: 119.4
O7-C8-C9: 125.0
O7-C8-C19: 114.4
C9-C8-C19: 120.6
C8-C9-C10: 120.4

**C[C@H]1CCC[C@@H](Oc2cc(NN)cc3ccccc23)CN1**

bond: length (Å)
C1-C2: 1.519
C2-C3: 1.528
C3-C4: 1.526
C4-C5: 1.528
C5-C6: 1.524
C6-O7: 1.429
O7-C8: 1.356
C8:C9: 1.370
C9:C10: 1.423
C10-N11: 1.397
N11-N12: 1.408
C10:C13: 1.371
C13:C14: 1.420
C14:C15: 1.416
C15:C16: 1.373
C16:C17: 1.409
C17:C18: 1.374
C18:C19: 1.412
C6-C20: 1.524
C20-N21: 1.455
N21-C2: 1.466
C19:C8: 1.432
C19:C14: 1.415

angle: value (degrees)
C1-C2-C3: 109.9
C1-C2-N21: 108.9
C3-C2-N21: 109.4
C2-C3-C4: 115.8
C3-C4-C5: 115.5
C4-C5-C6: 111.4
C5-C6-O7: 112.1
C5-C6-C20: 114.0
O7-C6-C20: 104.3
C6-O7-C8: 118.6
O7-C8-C9: 124.9
O7-C8-C19: 114.5
C9-C8-C19: 120.6
C8-C9-C10: 120.4

**CSc1cccc(NCC(C)(C)C)c1**

bond: length (Å)
C1-S2: 1.795
S2-C3: 1.760
C3:C4: 1.390
C4:C5: 1.396
C5:C6: 1.380
C6:C7: 1.405
C7-N8: 1.389
N8-C9: 1.447
C9-C10: 1.530
C10-C11: 1.528
C10-C12: 1.527
C10-C13: 1.526
C7:C14: 1.393
C14:C3: 1.400

angle: value (degrees)
C1-S2-C3: 102.8
S2-C3-C4: 124.2
S2-C3-C14: 115.4
C4-C3-C14: 120.4
C3-C4-C5: 118.7
C4-C5-C6: 121.4
C5-C6-C7: 120.1
C6-C7-N8: 118.9
C6-C7-C14: 118.8
N8-C7-C14: 122.3
C7-N8-C9: 120.4
N8-C9-C10: 112.6
C9-C10-C11: 111.0
C9-C10-C12: 107.3